**Calculated geometry (gas phase, Å, at the energy minimum)**

25
C5H9N5O4S2
O -2.48 0.72 2.21
N 0.19 1.41 1.64
C -0.14 -1.19 -1.61
C 1.08 0.48 -0.43
N -3.68 -0.72 0.61
O -2.10 -1.74 2.19
O 3.44 1.12 -1.29
H 3.64 0.01 1.06
S -2.33 -0.52 1.50
S 2.55 1.45 -0.23
H 1.81 -0.43 -2.21
C -1.00 -0.32 0.33
C 1.00 -0.38 -1.49
C 0.06 0.56 0.54
H -3.60 -1.52 -0.00
N -1.10 -1.16 -0.70
H 2.61 1.01 1.94
H -1.19 -2.46 -2.77
N 3.23 0.93 1.15
H -3.94 0.13 0.13
H 0.58 2.31 1.39
H -0.66 1.49 2.18
O 2.12 2.79 0.00
N -0.26 -2.10 -2.65
H 0.20 -1.86 -3.50
SMILES: Nc1cc(S(N)(=O)=O)c(N)c(S(N)(=O)=O)n1

28
C8H16N2O2
H 3.90 -1.66 0.53
C -1.29 0.35 -0.78
H 2.54 -1.78 1.67
H 1.11 -2.16 -1.71
H -1.63 3.20 0.92
C 2.99 -1.17 0.87
C 0.20 0.39 -1.13
C 1.77 -2.29 -0.86
H -3.76 1.03 -0.96
N 2.09 -1.00 -0.27
H 1.30 -2.97 -0.15
N -1.84 1.60 -0.38
C -1.15 2.24 0.73
H -0.11 2.43 0.48
H -1.90 -0.04 -1.59
O -0.05 -1.73 1.72
C 0.92 -0.20 0.07
H -1.19 1.65 1.66
H -3.50 0.92 0.78
H 0.52 1.40 -1.37
C -0.19 -0.96 0.81
H 1.25 0.59 0.74
H 2.69 -2.74 -1.22
H 0.38 -0.23 -2.01
O -1.39 -0.67 0.28
H 3.26 -0.20 1.27
C -3.27 1.50 -0.12
H -3.67 2.51 0.01
SMILES: CN(C)[C@H]1C[C@H](N(C)C)C(=O)O1

28
C8H16N2O2
H -0.50 -3.47 1.82
O -0.40 -0.10 -1.47
H 0.54 1.59 -3.41
H -2.11 -2.80 1.45
H -1.71 -0.44 3.33
C -0.01 -1.23 0.56
H -0.96 0.65 2.18
H 1.97 2.60 -3.12
O -2.14 -1.25 -0.66
H -1.48 -2.79 3.12
H 0.97 3.52 -1.21
C 1.50 1.64 -2.90
H 2.03 -0.43 0.73
C 0.54 2.57 -0.91
C 1.03 -0.13 0.41
C -1.46 -0.31 2.28
H 0.45 -2.19 0.28
C 0.99 0.19 -1.07
H -0.49 2.52 -1.29
H -2.39 -0.29 1.70
N 1.37 1.50 -1.45
H 1.61 -0.51 -1.63
H 0.52 2.54 0.17
H 2.15 0.85 -3.28
H 0.74 0.74 1.00
C -1.21 -2.68 2.07
N -0.56 -1.39 1.88
C -1.00 -0.90 -0.56
SMILES: CN(C)[C@H]1C[C@@H](N(C)C)C(=O)O1

21
C6H12O3
C 1.80 0.91 -1.30
C -1.21 0.08 0.10
H 0.82 -1.34 1.08
H -3.47 -0.98 0.82
C -2.60 -1.24 1.43
C -0.19 1.22 0.20
H 1.44 -1.56 -0.58
O -1.65 -0.20 1.40
H 1.93 2.00 -1.34
O -0.52 -1.00 -0.47
C 0.81 -0.95 0.06
O 3.05 0.25 -1.40
H -2.18 -2.17 1.07
H -2.91 -1.36 2.47
H -0.29 1.73 1.15
H 1.13 0.62 -2.11
C 1.17 0.53 0.02
H -0.37 1.95 -0.60
H -2.06 0.28 -0.54
H 3.42 0.43 -2.27
H 1.87 0.79 0.82
SMILES: CO[C@H]1C[C@H](CO)CO1